**Vibrations (computed, isolated molecules, harmonic)**

**CO/C(CN(C)C)=N\CCC(C)=O, C9H18N2O2**

Vibrational wavenumbers, cm⁻¹: 2, 16, 39, 58, 86, 117, 132, 154, 171, 201, 218, 249, 262, 291, 335, 339, 372, 393, 401, 448, 469, 506, 601, 633, 736, 772, 821, 865, 875, 944, 970, 1010, 1050, 1057, 1070, 1084, 1092, 1122, 1131, 1172, 1184, 1198, 1204, 1216, 1242, 1256, 1296, 1304, 1318, 1369, 1387, 1395, 1407, 1446, 1470, 1473, 1477, 1479, 1483, 1484, 1491, 1492, 1504, 1506, 1512, 1518, 1527, 1732, 1772, 2946, 2951, 2989, 3035, 3038, 3041, 3054, 3073, 3076, 3083, 3090, 3110, 3111, 3122, 3128, 3141, 3161, 3163
Zero-point energy: 710 kJ/mol
Entropy at 298.15 K (vibrations below 60 cm^-1 counted as 60): 526.7 J/(mol K)
Rotational constants (GHz): 1.122, 0.470, 0.378

**CC(=O)NC=C=CP(C)C, C7H12NOP**

Vibrational wavenumbers, cm⁻¹: 32, 35, 44, 56, 115, 125, 191, 200, 218, 239, 260, 282, 363, 407, 463, 486, 567, 616, 629, 673, 713, 738, 762, 828, 890, 901, 921, 966, 976, 999, 1058, 1080, 1187, 1242, 1273, 1315, 1330, 1379, 1410, 1463, 1464, 1475, 1478, 1479, 1497, 1556, 1756, 2010, 3029, 3032, 3058, 3115, 3121, 3122, 3126, 3131, 3139, 3153, 3206, 3653
Zero-point energy: 467 kJ/mol
Entropy at 298.15 K (vibrations below 60 cm^-1 counted as 60): 479.7 J/(mol K)
Rotational constants (GHz): 3.144, 0.384, 0.381

**CC(=O)NBCN, C3H9BN2O**

Vibrational wavenumbers, cm⁻¹: 83, 125, 138, 145, 211, 254, 270, 463, 519, 572, 597, 666, 824, 858, 877, 919, 962, 1026, 1066, 1073, 1121, 1148, 1249, 1309, 1321, 1379, 1413, 1465, 1477, 1490, 1511, 1666, 1779, 2648, 2987, 3034, 3064, 3138, 3178, 3507, 3528, 3590
Zero-point energy: 351 kJ/mol
Entropy at 298.15 K (vibrations below 60 cm^-1 counted as 60): 374.2 J/(mol K)
Rotational constants (GHz): 5.898, 1.324, 1.103